Calculated bond dissociation enthalpy by substituent (isolated molecules, 298.15 K, from a machine-learned potential, ±3 kJ/mol)

substituent: molecule; product; bond dissociation enthalpy (kJ/mol)
isopropyl: CC(C)c1cccc(CCc2ccccc2)c1; CC(C)c1[c]c(CCc2ccccc2)ccc1 + [H]; 469
methoxy: COc1cccc(CCc2ccccc2)c1; COc1[c]c(CCc2ccccc2)ccc1 + [H]; 470
hydroxymethyl: OCc1cccc(CCc2ccccc2)c1; OCc1[c]c(CCc2ccccc2)ccc1 + [H]; 471
formyl: O=Cc1cccc(CCc2ccccc2)c1; O=Cc1[c]c(CCc2ccccc2)ccc1 + [H]; 475
methoxycarbonyl: COC(=O)c1cccc(CCc2ccccc2)c1; COC(=O)c1[c]c(CCc2ccccc2)ccc1 + [H]; 475
chloro: Clc1cccc(CCc2ccccc2)c1; Clc1[c]c(CCc2ccccc2)ccc1 + [H]; 478
cyano: N#Cc1cccc(CCc2ccccc2)c1; N#Cc1[c]c(CCc2ccccc2)ccc1 + [H]; 478
nitro: O=[N+]([O-])c1cccc(CCc2ccccc2)c1; O=[N+]([O-])c1[c]c(CCc2ccccc2)ccc1 + [H]; 482

amino: NC(=O)c1cccc2ccc(N)cc12; NC(=O)c1cc[c]c2ccc(N)cc12 + [H]; 472
cyclopropyl: NC(=O)c1cccc2ccc(C3CC3)cc12; NC(=O)c1cc[c]c2ccc(C3CC3)cc12 + [H]; 473
isopropyl: CC(C)c1ccc2cccc(C(N)=O)c2c1; CC(C)c1ccc2[c]ccc(C(N)=O)c2c1 + [H]; 473
acetamido: CC(=O)Nc1ccc2cccc(C(N)=O)c2c1; CC(=O)Nc1ccc2[c]ccc(C(N)=O)c2c1 + [H]; 473
carbamoyl: NC(=O)c1ccc2cccc(C(N)=O)c2c1; NC(=O)c1ccc2[c]ccc(C(N)=O)c2c1 + [H]; 474
methylsulfonyl: CS(=O)(=O)c1ccc2cccc(C(N)=O)c2c1; CS(=O)(=O)c1ccc2[c]ccc(C(N)=O)c2c1 + [H]; 475
cyano: N#Cc1ccc2cccc(C(N)=O)c2c1; N#Cc1ccc2[c]ccc(C(N)=O)c2c1 + [H]; 475
nitro: NC(=O)c1cccc2ccc([N+](=O)[O-])cc12; NC(=O)c1cc[c]c2ccc([N+](=O)[O-])cc12 + [H]; 475

hydroxy: O=C(CO)Nc1cccc(S)c1; O=C([CH]O)Nc1cccc(S)c1 + [H]; 352
acetamido: CC(=O)NCC(=O)Nc1cccc(S)c1; CC(=O)N[CH]C(=O)Nc1cccc(S)c1 + [H]; 358
methoxy: COCC(=O)Nc1cccc(S)c1; CO[CH]C(=O)Nc1cccc(S)c1 + [H]; 372
methylthio: CSCC(=O)Nc1cccc(S)c1; CS[CH]C(=O)Nc1cccc(S)c1 + [H]; 374
cyclopropyl: O=C(CC1CC1)Nc1cccc(S)c1; O=C([CH]C1CC1)Nc1cccc(S)c1 + [H]; 381
carbamoyl: NC(=O)CC(=O)Nc1cccc(S)c1; NC(=O)[CH]C(=O)Nc1cccc(S)c1 + [H]; 386
acetoxy: CC(=O)OCC(=O)Nc1cccc(S)c1; CC(=O)O[CH]C(=O)Nc1cccc(S)c1 + [H]; 387
methyl: CCC(=O)Nc1cccc(S)c1; C[CH]C(=O)Nc1cccc(S)c1 + [H]; 389